Distorted molecules, calculated positions (Å) and forces (eV/Å, ±0.009). Atoms in the order of the SMILES, hydrogens last

CC(=O)O/C=C/C=C\c1ccc(N)cc1

Energy above the relaxed shape: 7.207 eV

atom	x (Å)	y (Å)	z (Å)	Fx (eV/Å)	Fy (eV/Å)	Fz (eV/Å)
C1	2.296	-3.220	3.805	-0.856	-5.607	-1.720
C2	1.010	-3.598	2.998	6.980	10.002	-1.938
O3	0.386	-4.508	3.030	-5.576	-7.093	0.183
O4	0.895	-2.453	1.998	-1.301	-1.778	1.290
C5	-0.290	-2.437	1.162	6.612	4.831	0.409
C6	-0.250	-1.397	0.293	-5.344	-3.701	-0.412
C7	-1.491	-1.478	-0.640	0.083	-0.063	0.952
C8	-1.866	-0.489	-1.504	12.170	1.559	13.717
C9	-1.188	0.777	-1.501	2.020	2.716	-0.550
C10	-0.589	1.591	-0.446	-1.665	0.689	2.425
C11	-0.010	2.985	-0.474	-5.796	-11.352	-12.840
C12	0.131	3.438	-1.783	1.174	2.734	3.454
N13	0.729	4.724	-1.927	0.562	-1.877	5.530
C14	-0.368	2.676	-2.744	-1.293	-1.097	-7.595
C15	-0.996	1.386	-2.730	0.043	1.821	-1.334
H16	3.168	-3.139	3.168	-0.234	0.860	0.022
H17	2.442	-4.188	4.364	0.151	0.935	-0.270
H18	2.040	-2.547	4.505	-0.271	2.984	1.993
H19	-0.762	-3.263	1.376	-3.508	-3.961	0.100
H20	0.438	-0.636	0.457	1.000	1.173	-0.365
H21	-2.191	-2.424	-0.495	1.891	1.880	-0.563
H22	-2.442	-0.656	-2.099	-11.966	-3.002	-11.899
H23	-0.957	1.218	0.568	1.105	0.595	-1.042
H24	0.247	3.348	0.274	4.097	6.088	11.945
H25	0.513	5.148	-2.727	-1.043	2.415	-3.512
H26	0.631	5.303	-1.009	0.170	-1.315	-2.845
H27	-0.306	3.123	-3.896	-0.015	-0.978	3.038
H28	-1.412	0.991	-3.730	0.809	0.541	1.827

CC(=O)N/C=N/N

Energy above the relaxed shape: 7.088 eV

atom	x (Å)	y (Å)	z (Å)	Fx (eV/Å)	Fy (eV/Å)	Fz (eV/Å)
C1	1.519	1.223	-1.780	-10.378	4.908	-3.098
C2	0.430	1.055	-0.803	-2.751	3.388	2.510
O3	-0.251	2.150	-0.555	1.904	-5.255	-0.308
N4	0.229	-0.236	-0.122	5.110	2.089	-5.102
C5	-0.703	-0.422	0.812	1.688	1.136	-1.200
N6	-0.671	-1.550	1.289	-4.397	-3.158	3.832
N7	-1.887	-1.701	2.212	24.671	-24.002	-0.709
H8	2.199	1.883	-1.599	3.013	5.457	2.091
H9	2.108	0.565	-1.772	7.480	-10.866	-0.930
H10	1.144	1.539	-2.823	0.341	-1.029	1.656
H11	0.964	-1.053	-0.359	-2.611	2.604	0.822
H12	-1.171	0.471	1.043	-1.784	1.364	0.668
H13	-2.346	-1.128	2.194	-20.966	24.387	-0.792
H14	-1.914	-2.659	2.348	-1.318	-1.026	0.560

Nc1ccc(/C=N/C(=O)C[SiH3])cc1

Energy above the relaxed shape: 9.397 eV

atom	x (Å)	y (Å)	z (Å)	Fx (eV/Å)	Fy (eV/Å)	Fz (eV/Å)
N1	-4.388	1.948	-1.263	-0.437	4.571	2.740
C2	-3.185	1.608	-0.650	0.604	-1.183	-3.964
C3	-2.424	0.415	-1.163	-9.685	1.906	-2.972
C4	-1.355	0.132	-0.613	10.145	-3.807	1.979
C5	-0.536	0.998	0.145	-0.022	0.280	3.393
C6	0.722	0.602	0.792	-0.331	-8.296	-5.770
N7	1.393	-0.688	0.448	-1.986	5.033	0.186
C8	2.688	-0.896	0.944	-9.849	11.278	14.877
O9	2.871	-0.366	2.412	-0.274	-2.460	-6.978
C10	3.465	-1.686	0.391	8.199	0.079	-8.401
Si11	3.072	-3.315	0.478	-0.190	-4.535	-8.679
C12	-1.206	2.136	0.656	3.526	0.558	-0.085
C13	-2.449	2.445	0.115	0.787	1.583	2.879
H14	-4.648	1.579	-2.089	-0.414	-2.491	-2.970
H15	-4.689	2.994	-1.415	1.348	-2.581	1.342
H16	-2.848	-0.331	-1.913	0.057	1.373	1.160
H17	-0.787	-0.807	-0.883	-0.854	0.946	0.136
H18	1.152	1.082	1.517	2.516	3.240	3.794
H19	4.497	-1.558	0.638	0.601	0.055	0.592
H20	3.351	-1.119	-0.693	0.644	-2.432	1.350
H21	3.166	-3.910	1.615	-0.196	-2.096	4.736
H22	4.272	-3.870	-0.417	-0.796	0.201	1.165
H23	2.052	-3.725	-0.685	0.329	0.423	1.931
H24	-0.555	2.934	1.340	-2.122	-2.175	-1.804
H25	-2.687	3.372	0.596	-1.601	0.530	-0.639

C#CCCOCc1ccc(N)cc1

Energy above the relaxed shape: 5.653 eV

atom	x (Å)	y (Å)	z (Å)	Fx (eV/Å)	Fy (eV/Å)	Fz (eV/Å)
C1	-1.920	3.886	-2.393	1.687	4.734	-1.909
C2	-2.225	2.780	-2.123	-2.115	-3.415	1.962
C3	-2.678	1.429	-1.585	4.643	1.159	-3.904
C4	-1.866	1.148	-0.388	3.768	-1.136	2.959
O5	-2.115	-0.200	0.055	-1.286	0.191	-1.094
C6	-1.487	-0.691	1.233	-1.568	0.524	-0.980
C7	-0.080	-0.971	0.913	0.829	5.649	7.864
C8	0.298	-1.688	-0.071	4.278	-4.674	-5.453
C9	1.677	-1.969	-0.338	2.620	3.396	2.758
C10	2.752	-1.220	0.492	0.282	-3.278	-1.460
N11	4.312	-1.505	0.368	-9.878	-3.397	-17.101
C12	2.347	-0.507	1.596	-3.797	2.334	1.152
C13	0.872	-0.265	1.829	6.487	-9.789	-12.083
H14	-1.567	4.880	-2.804	-0.735	-1.982	0.929
H15	-2.294	0.815	-2.497	-0.900	0.106	1.834
H16	-3.688	1.311	-1.495	-2.574	-0.078	0.400
H17	-2.027	1.811	0.500	-0.415	-0.085	-0.857
H18	-0.658	1.247	-0.523	-2.759	-0.044	-0.362
H19	-2.066	-1.597	1.464	0.257	0.193	0.049
H20	-1.668	0.046	2.027	0.490	-0.253	0.144
H21	-0.361	-2.205	-0.743	-0.612	0.066	-0.002
H22	2.138	-2.522	-1.132	-0.643	-0.443	-0.454
H23	4.403	-2.444	-0.063	0.385	1.155	1.283
H24	4.543	-1.313	1.122	5.927	2.928	15.934
H25	2.995	0.107	2.252	-0.005	-0.792	-0.557
H26	0.516	0.236	2.470	-4.366	6.931	8.945

COC(=O)[C@H](CC=O)CC(F)(F)F

Energy above the relaxed shape: 0.263 eV

atom	x (Å)	y (Å)	z (Å)	Fx (eV/Å)	Fy (eV/Å)	Fz (eV/Å)
C1	1.156	0.554	-3.115	0.011	-0.005	-0.033
O2	1.157	0.171	-1.734	-0.003	0.009	0.001
C3	0.221	0.782	-0.995	-0.002	-0.029	0.029
O4	-0.526	1.620	-1.424	-0.012	0.005	0.002
C5	0.276	0.334	0.457	0.047	0.024	-0.039
C6	0.670	-1.133	0.598	-0.027	-0.018	0.004
C7	-0.261	-2.081	-0.102	0.046	0.018	0.018
O8	-1.166	-1.728	-0.819	-0.037	0.014	-0.009
C9	-1.042	0.725	1.123	0.360	0.192	0.141
C10	-1.064	0.513	2.610	1.387	0.583	1.237
F11	0.139	1.058	3.271	-2.773	-1.272	-1.503
F12	-1.130	-0.788	2.946	0.324	0.623	0.056
F13	-2.123	1.107	3.166	0.703	-0.088	-0.035
H14	0.198	0.309	-3.566	0.016	0.005	0.009
H15	1.956	-0.016	-3.575	-0.020	0.014	0.012
H16	1.337	1.621	-3.212	-0.003	-0.014	0.005
H17	1.075	0.929	0.908	-0.027	-0.006	0.012
H18	1.663	-1.297	0.174	0.001	0.002	-0.001
H19	0.735	-1.427	1.646	0.009	0.008	-0.001
H20	-0.061	-3.153	0.063	-0.001	-0.019	-0.003
H21	-1.228	1.782	0.946	0.005	-0.010	0.008
H22	-1.874	0.170	0.693	-0.005	-0.033	0.089

CO[C@H]1C[C@@H]1/C=C\F

Energy above the relaxed shape: 5.810 eV

atom	x (Å)	y (Å)	z (Å)	Fx (eV/Å)	Fy (eV/Å)	Fz (eV/Å)
C1	2.029	-0.142	-1.954	-2.694	-2.466	-5.851
O2	0.595	0.044	-1.649	2.652	-0.059	1.518
C3	0.411	-0.353	-0.233	2.777	-6.912	-9.663
C4	0.792	0.560	0.683	12.353	2.054	9.873
C5	-0.439	0.461	0.381	-18.381	1.002	1.880
C6	-1.544	-0.415	1.317	-6.463	16.960	-9.646
C7	-2.810	0.046	1.609	4.595	-1.078	-2.722
F8	-3.291	1.027	0.869	-0.875	0.894	0.152
H9	2.102	0.148	-3.159	-0.016	-0.149	3.236
H10	2.806	0.299	-1.409	0.482	1.013	1.224
H11	2.192	-1.267	-2.089	0.056	1.300	0.822
H12	0.475	-1.489	-0.232	-0.198	1.658	0.786
H13	1.360	1.442	0.503	0.402	0.338	-0.522
H14	1.136	0.099	1.744	-0.605	1.141	-2.311
H15	-1.026	1.266	-0.132	0.886	-1.022	0.196
H16	-1.228	-1.043	1.772	6.979	-13.913	9.699
H17	-3.461	-0.606	2.060	-1.951	-0.759	1.328